# Reaction enthalpies from bond strengths (calculated, isolated molecules, 298.15 K, bond dissociation enthalpies in kJ/mol, machine-learned potential, ±2 kJ/mol)

COC(=O)C(C)CCS + F -> CF + CC(CCS)C(=O)O: ΔH 18.1 kJ/mol
  broken: C-O in COC(=O)C(C)CCS 367.4, F-H in F 570.3
  formed: C-F in CF 461.5, O-H in CC(CCS)C(=O)O 458.1

COC(=O)CCC(C)C + OO -> COC(=O)CO + CC(C)CO: ΔH -206.5 kJ/mol
  broken: C-C in COC(=O)CCC(C)C 359.2, O-O in OO 209.5
  formed: C-O in COC(=O)CO 380.3, C-O in CC(C)CO 394.9

COC(=O)CCC(C)C#N + O -> COC(=O)CCC(O)C#N + C: ΔH 46.8 kJ/mol
  broken: C-C in COC(=O)CCC(C)C#N 347.8, O-H in O 496.4
  formed: C-O in COC(=O)CCC(O)C#N 359.4, C-H in C 438.0